Computed geometry (isolated molecules, Å, at the energy minimum)

45
C15H25F3OSi
C 2.06 -0.00 0.47
C 0.68 1.78 1.77
H 1.16 0.74 -1.32
H -0.26 1.89 2.29
H -4.50 -2.45 -2.14
Si -2.61 -1.61 -0.77
H -0.51 -2.72 -1.37
H -4.13 -2.49 0.98
C 4.55 0.43 0.76
H 0.83 3.74 0.99
H 1.90 -1.58 -1.03
H -0.43 -1.03 -1.82
F 1.70 2.14 2.65
H -2.89 0.69 -1.64
H -2.68 -3.49 0.86
C 1.63 -1.41 0.01
C 0.10 -1.45 0.22
C 0.90 0.32 1.43
H 5.44 0.31 1.35
H 4.64 0.97 -0.17
C -0.74 -1.71 -1.02
H 3.36 -0.58 2.14
H -2.61 -1.92 1.69
O -0.25 -0.16 0.76
H -0.76 1.76 -0.69
H 1.05 -0.22 2.37
H 2.90 0.78 -1.35
C 2.03 0.97 -0.71
C 1.99 2.43 -0.28
H 2.88 2.67 0.31
H -3.13 -3.57 -2.21
H -3.11 -2.08 -3.16
C -3.21 0.15 -0.74
H -0.14 -2.20 0.98
C -3.04 -2.46 0.84
F -0.44 3.65 -1.21
H 2.11 -2.18 0.61
H -4.30 0.19 -0.71
C -3.41 -2.51 -2.20
F -1.57 3.06 0.57
H 2.00 3.09 -1.15
C -0.52 2.71 -0.23
C 0.76 2.73 0.58
H -2.83 0.69 0.13
C 3.38 -0.06 1.19

Structure: C=C[C@]12CC[C@@H](C(F)F)[C@H](F)[C@H]1O[C@@H](C[Si](C)(C)C)C2

45
C15H25F3OSi
H 3.40 -3.17 -0.83
H -2.62 3.71 2.70
C 1.62 -0.19 1.28
Si -2.35 2.38 0.61
H -2.29 -0.76 0.18
O -0.59 0.17 -0.52
H 3.32 -1.14 -2.39
H 3.54 -1.57 -0.12
H 0.99 -0.18 -2.75
H -0.37 2.79 -0.80
C -0.92 3.37 -0.06
C -3.28 3.41 1.87
H -0.15 -1.70 -1.26
H -4.12 2.86 2.29
F 1.71 -2.04 -4.15
C 1.42 -0.45 -1.79
H -0.47 -1.35 2.32
C -3.52 1.88 -0.76
H 1.04 -3.33 -0.06
H 3.06 0.49 2.65
H -0.93 -2.43 1.00
H -4.34 1.28 -0.38
C 2.84 -2.25 -0.61
H 2.78 -3.37 -3.14
H -1.27 4.29 -0.53
C 1.69 -2.55 0.35
C -0.51 -1.45 1.24
H 1.27 0.82 1.07
H -3.95 2.76 -1.24
H -0.23 3.64 0.73
H 3.00 -1.34 2.40
C 2.61 -0.36 2.15
C 2.43 -1.60 -1.94
H -0.86 1.11 2.11
C 0.86 -1.29 0.57
H -2.50 0.50 2.20
C -1.72 0.83 1.50
C -1.37 -0.33 0.59
C 0.35 -0.84 -0.80
H 2.09 -2.94 1.29
F 2.13 0.67 -1.34
H -2.99 1.30 -1.52
C 2.00 -2.63 -2.96
H -3.66 4.33 1.42
F 0.88 -3.31 -2.58

Structure: C=C[C@]12CC[C@@H](C(F)F)[C@H](F)[C@@H]1O[C@H](C[Si](C)(C)C)C2